Geometry and vibrations (computed, gas phase, Å, at the energy minimum):

**N#CCCC(=O)/C=C\CO, C7H9NO2**

Harmonic vibrations (cm^-1): 30, 67, 86, 90, 139, 169, 231, 295, 332, 366, 381, 506, 528, 591, 597, 732, 760, 803, 891, 921, 960, 1005, 1032, 1051, 1059, 1092, 1130, 1189, 1226, 1267, 1304, 1317, 1385, 1403, 1441, 1457, 1464, 1479, 1506, 1662, 1734, 2300, 3022, 3047, 3084, 3087, 3120, 3130, 3160, 3180, 3760
Zero-point energy: 95.2 kcal/mol
Entropy at 298.15 K (vibrations below 60 cm^-1 counted as 60): 430.4 J/(mol K)
Rotational constants (GHz): 4.520, 0.509, 0.470

19
N#CCCC(=O)/C=C\CO C7H9NO2
N -4.7845 1.0845 0.7842
C -3.6885 1.1444 0.4218
C -2.2961 1.1823 -0.0217
C -1.5476 -0.0684 0.4206
C -0.1165 -0.0691 -0.0657
O 0.3093 0.8472 -0.7502
C 0.6985 -1.2293 0.3417
C 2.0366 -1.2848 0.2606
C 2.9378 -0.2025 -0.2816
O 2.7955 -0.0197 -1.6741
H -2.2704 1.2743 -1.1059
H -1.8187 2.0739 0.3805
H -2.0367 -0.9685 0.0415
H -1.5479 -0.1629 1.5082
H 0.1583 -2.0670 0.7647
H 2.5148 -2.1894 0.6168
H 3.9744 -0.4805 -0.1125
H 2.7443 0.7300 0.2567
H 1.9375 0.4057 -1.7855

**CCC(=O)/N=C/c1ccc(C#N)cc1, C11H10N2O**

Harmonic vibrations (cm^-1): 34, 44, 58, 74, 116, 148, 159, 204, 222, 250, 293, 339, 408, 440, 467, 530, 549, 566, 584, 653, 655, 736, 744, 810, 842, 854, 864, 909, 979, 1003, 1013, 1022, 1038, 1088, 1110, 1124, 1164, 1194, 1217, 1253, 1283, 1317, 1334, 1383, 1405, 1426, 1440, 1464, 1503, 1510, 1545, 1607, 1658, 1675, 1768, 2282, 3045, 3056, 3062, 3080, 3133, 3141, 3187, 3204, 3214, 3218
Zero-point energy: 116.8 kcal/mol
Entropy at 298.15 K (vibrations below 60 cm^-1 counted as 60): 483.6 J/(mol K)
Rotational constants (GHz): 3.128, 0.233, 0.221

24
CCC(=O)/N=C/c1ccc(C#N)cc1 C11H10N2O
C -0.9466 1.9360 4.3449
C -0.2917 0.9909 3.3564
C -1.1070 0.7875 2.1097
O -2.2360 1.1892 1.9582
N -0.4322 0.0137 1.1232
C -0.5836 0.4124 -0.0790
C 0.0137 -0.2923 -1.2172
C 0.7857 -1.4430 -1.0302
C 1.3375 -2.0916 -2.1194
C 1.1211 -1.5908 -3.4085
C 1.6995 -2.2620 -4.5369
N 2.1703 -2.8051 -5.4449
C 0.3510 -0.4448 -3.6036
C -0.1982 0.1999 -2.5044
H -0.3310 2.0420 5.2356
H -1.0870 2.9208 3.9039
H -1.9262 1.5678 4.6400
H 0.6979 1.3372 3.0505
H -0.1307 0.0005 3.7880
H -1.1748 1.3037 -0.3044
H 0.9408 -1.8099 -0.0262
H 1.9358 -2.9811 -1.9879
H 0.1899 -0.0701 -4.6034
H -0.7981 1.0891 -2.6446

**CCC(=O)/N=C\c1ccc(C#N)cc1, C11H10N2O**

Harmonic vibrations (cm^-1): 26, 35, 63, 80, 111, 145, 181, 204, 225, 254, 328, 365, 407, 433, 519, 532, 552, 555, 620, 639, 656, 726, 760, 804, 824, 851, 861, 868, 962, 988, 1005, 1012, 1039, 1084, 1112, 1136, 1160, 1200, 1222, 1230, 1289, 1313, 1343, 1381, 1418, 1424, 1456, 1464, 1501, 1508, 1546, 1606, 1657, 1716, 1761, 2282, 3035, 3057, 3083, 3103, 3135, 3141, 3186, 3208, 3213, 3226
Zero-point energy: 117.0 kcal/mol
Entropy at 298.15 K (vibrations below 60 cm^-1 counted as 60): 480.3 J/(mol K)
Rotational constants (GHz): 1.400, 0.355, 0.313

24
CCC(=O)/N=C\c1ccc(C#N)cc1 C11H10N2O
C -1.9289 -2.9349 0.8923
C -0.6072 -2.2856 1.2557
C 0.3782 -2.2960 0.1113
O 0.1563 -2.7828 -0.9733
N 1.6375 -1.7870 0.4531
C 1.9918 -0.5719 0.3510
C 1.2200 0.5851 -0.1486
C 1.5918 1.8480 0.3207
C 0.9022 2.9835 -0.0724
C -0.1609 2.8617 -0.9686
C -0.8738 4.0330 -1.3904
N -1.4472 4.9811 -1.7269
C -0.5233 1.6086 -1.4667
C 0.1626 0.4748 -1.0580
H -2.6039 -2.9221 1.7457
H -2.4052 -2.4122 0.0658
H -1.7780 -3.9664 0.5831
H -0.1314 -2.7829 2.1024
H -0.7403 -1.2426 1.5577
H 2.9922 -0.3300 0.7064
H 2.4234 1.9368 1.0069
H 1.1816 3.9577 0.3005
H -1.3329 1.5303 -2.1770
H -0.1043 -0.4861 -1.4706

**F[C@]12NCCCC[C@H]1CS2, C7H12FNS**

Harmonic vibrations (cm^-1): 47, 149, 190, 265, 275, 322, 340, 355, 394, 472, 503, 527, 571, 697, 711, 740, 815, 847, 874, 920, 952, 966, 967, 1002, 1053, 1060, 1084, 1103, 1146, 1173, 1213, 1236, 1241, 1267, 1294, 1304, 1334, 1362, 1384, 1399, 1406, 1413, 1480, 1491, 1493, 1495, 1499, 1512, 3021, 3029, 3029, 3030, 3068, 3073, 3079, 3081, 3087, 3096, 3148, 3553
Zero-point energy: 118.1 kcal/mol
Entropy at 298.15 K (vibrations below 60 cm^-1 counted as 60): 390.3 J/(mol K)
Rotational constants (GHz): 1.920, 0.988, 0.802

22
F[C@]12NCCCC[C@H]1CS2 C7H12FNS
F 1.6716 -0.2631 1.6774
C 0.6065 0.5244 1.2224
N -0.6300 -0.1243 1.4443
C -0.6992 -1.5283 1.0157
C -1.0295 -1.6753 -0.4600
C -0.0227 -1.0390 -1.4141
C 0.0097 0.4872 -1.3263
C 0.8753 1.0314 -0.2061
C 0.6671 2.5218 0.1220
S 0.6790 2.2023 1.9256
H -0.8949 -0.0241 2.4140
H 0.2292 -2.0578 1.2459
H -1.4914 -1.9928 1.6015
H -2.0142 -1.2394 -0.6445
H -1.1034 -2.7432 -0.6780
H 0.9767 -1.4454 -1.2294
H -0.2904 -1.3272 -2.4318
H -1.0102 0.8581 -1.2010
H 0.3855 0.9062 -2.2627
H 1.9289 0.8419 -0.4120
H 1.4577 3.1928 -0.1989
H -0.3012 2.8937 -0.2040

**F[C@]12NCCCC[C@@H]1CS2, C7H12FNS**

Harmonic vibrations (cm^-1): 115, 132, 176, 209, 283, 296, 343, 380, 391, 461, 493, 553, 581, 686, 719, 742, 780, 821, 888, 894, 935, 954, 983, 1012, 1044, 1081, 1102, 1115, 1146, 1163, 1208, 1230, 1238, 1271, 1292, 1313, 1330, 1370, 1378, 1390, 1398, 1422, 1486, 1491, 1493, 1500, 1507, 1518, 3006, 3036, 3039, 3047, 3077, 3082, 3083, 3086, 3092, 3103, 3153, 3534
Zero-point energy: 118.2 kcal/mol
Entropy at 298.15 K (vibrations below 60 cm^-1 counted as 60): 388.0 J/(mol K)
Rotational constants (GHz): 1.949, 1.032, 0.830

22
F[C@]12NCCCC[C@@H]1CS2 C7H12FNS
F 0.6145 1.0602 -1.5311
C 0.3668 -0.3051 -1.2593
N -0.9934 -0.6155 -1.4254
C -1.9131 0.2298 -0.6542
C -1.6344 0.2420 0.8482
C -0.4249 1.0843 1.2760
C 0.9490 0.3992 1.1669
C 0.9928 -0.6662 0.0887
C 2.3439 -1.0972 -0.5009
S 1.5825 -1.3125 -2.1626
H -1.2425 -0.6098 -2.4060
H -2.9101 -0.1748 -0.8255
H -1.9065 1.2648 -1.0124
H -2.5216 0.6733 1.3151
H -1.5580 -0.7824 1.2198
H -0.4194 1.9898 0.6677
H -0.5693 1.4064 2.3075
H 1.7101 1.1544 0.9680
H 1.2096 -0.0708 2.1173
H 0.4685 -1.5617 0.4182
H 3.0823 -0.2992 -0.5176
H 2.7732 -2.0090 -0.0982

**Cl[C@H]1C=C1Oc1ccccc1, C9H7ClO**

Harmonic vibrations (cm^-1): 31, 61, 100, 173, 248, 339, 375, 412, 419, 478, 505, 620, 636, 662, 702, 720, 743, 779, 847, 859, 926, 987, 992, 1005, 1020, 1046, 1049, 1095, 1101, 1172, 1192, 1226, 1278, 1303, 1325, 1358, 1493, 1531, 1643, 1649, 1848, 3152, 3189, 3198, 3208, 3214, 3217, 3314
Zero-point energy: 83.5 kcal/mol
Entropy at 298.15 K (vibrations below 60 cm^-1 counted as 60): 408.1 J/(mol K)
Rotational constants (GHz): 2.032, 0.587, 0.470

18
Cl[C@H]1C=C1Oc1ccccc1 C9H7ClO
Cl -1.1718 3.3801 -0.3176
C -1.9827 1.8161 -0.7495
C -2.1956 1.4748 -2.1795
C -1.2765 0.8150 -1.5392
O -0.3443 -0.1252 -1.5991
C 0.3177 -0.4814 -0.4248
C 0.6251 -1.8268 -0.2939
C 1.3276 -2.2504 0.8273
C 1.7114 -1.3342 1.8015
C 1.3995 0.0109 1.6440
C 0.7034 0.4536 0.5228
H -2.6880 1.5931 0.0401
H -2.7495 1.7240 -3.0623
H 0.3148 -2.5177 -1.0638
H 1.5708 -3.2970 0.9394
H 2.2550 -1.6662 2.6737
H 1.7056 0.7298 2.3902
H 0.4776 1.5015 0.3905